Computed acidities (gas phase, 298.15 K, from a machine-learned potential, ±0.5 kcal/mol)

CC(=O)Oc1ncc(C)cn1

ion formed               atom  deprotonation enthalpy (kcal/mol)
[CH2-]C(=O)Oc1ncc(C)cn1  C     363.0

NCCCc1ccncc1

ion formed        atom  deprotonation enthalpy (kcal/mol)
[NH-]CCCc1ccncc1  N     386.5

CCC(=O)COS(=O)(=O)O

ion formed              atom  deprotonation enthalpy (kcal/mol)
CCC(=O)COS(=O)(=O)[O-]  O     309.0

NCC1CC2CSCNC2C1

ion formed           atom  deprotonation enthalpy (kcal/mol)
[NH-]CC1CC2CSCNC2C1  N     381.3